**Conformers, computed (gas phase, atoms numbered as in the SMILES, hydrogens last, machine-learned potential, ±0.004 eV)**

**O=Cc1ccc(CCO)[nH]1**

conformer: shape, relative energy (eV)
- 1: O1-C2-C3-C4 179°; C5-C6-C7-C8 -129°; C6-C7-C8-O9 -67°; C7-C8-O9-H18 175°; hydrogen bond N10-H···O9 2.23 Å, 0.000
- 2: O1-C2-C3-C4 -180°; C5-C6-C7-C8 -91°; C6-C7-C8-O9 62°; C7-C8-O9-H18 -57°, 0.048
- 3: O1-C2-C3-C4 -179°; C5-C6-C7-C8 53°; C6-C7-C8-O9 61°; C7-C8-O9-H18 -64°, 0.070
- 4: O1-C2-C3-C4 -179°; C5-C6-C7-C8 -84°; C6-C7-C8-O9 -179°; C7-C8-O9-H18 -178°, 0.104
- 5: O1-C2-C3-C4 179°; C5-C6-C7-C8 82°; C6-C7-C8-O9 -178°; C7-C8-O9-H18 -70°, 0.121

**O=Cc1ccc(F)[nH]1**

- 1: O1-C2-C3-C4 180°, 0.000
- 2: O1-C2-C3-C4 0°, 0.184

**O=Cc1ccc([N+](=O)[O-])[nH]1**

- 1: O1-C2-C3-C4 -180°; C5-C6-N7-O8 0°, 0.000
- 2: O1-C2-C3-C4 0°; C5-C6-N7-O8 180°, 0.128

**O=[N+]([O-])c1ccc(C(F)F)[nH]1**

- 1: O1-N2-C4-C5 180°; C6-C7-C8-F9 -122°, 0.000
- 2: O1-N2-C4-C5 -1°; C6-C7-C8-F9 -59°, 0.087

**O=[N+]([O-])c1ccc([C@H]2CO2)[nH]1**

- 1: O1-N2-C4-C5 -1°; C6-C7-C8-C9 126°, 0.000
- 2: O1-N2-C4-C5 -180°; C6-C7-C8-C9 -54°, 0.083

**O=[N+]([O-])c1ccc(CCO)[nH]1**

- 1: O1-N2-C4-C5 2°; C6-C7-C8-C9 131°; C7-C8-C9-O10 67°; C8-C9-O10-H18 -176°; hydrogen bond N11-H···O10 2.19 Å, 0.000
- 2: O1-N2-C4-C5 179°; C6-C7-C8-C9 -141°; C7-C8-C9-O10 -64°; C8-C9-O10-H18 -76°; hydrogen bond N11-H···O10 2.15 Å, 0.031
- 3: O1-N2-C4-C5 1°; C6-C7-C8-C9 105°; C7-C8-C9-O10 61°; C8-C9-O10-H18 -90°, 0.074
- 4: O1-N2-C4-C5 -180°; C6-C7-C8-C9 -99°; C7-C8-C9-O10 -179°; C8-C9-O10-H18 -178°, 0.127
- 5: O1-N2-C4-C5 0°; C6-C7-C8-C9 67°; C7-C8-C9-O10 -69°; C8-C9-O10-H18 172°, 0.142